Conformers (computed, isolated molecules, atoms numbered as in the SMILES, hydrogens last, from a machine-learned potential, ±0.004 eV)

CC(=O)Nc1ccc2cc(CN)oc2c1:

| conformer | shape | ΔE (eV) |
| --- | --- | --- |
| 1 | C1-C2-N4-C5 178°; C2-N4-C5-C6 179°; C9-C10-C11-N12 116°; C10-C11-N12-H25 61° | 0.000 |
| 2 | C1-C2-N4-C5 177°; C2-N4-C5-C6 3°; C9-C10-C11-N12 -113°; C10-C11-N12-H25 -60° | 0.041 |
| 3 | C1-C2-N4-C5 176°; C2-N4-C5-C6 -176°; C9-C10-C11-N12 -11°; C10-C11-N12-H25 -71° | 0.041 |

C[Si](C)(C)CC(=O)/C=C\CCO:

| conformer | shape | ΔE (eV) |
| --- | --- | --- |
| 1 | C1-Si2-C5-C6 67°; Si2-C5-C6-O7 -83°; C5-C6-C8-C9 158°; C8-C9-C10-C11 95°; C9-C10-C11-O12 -60°; hydrogen bond O12-H···O7 1.91 Å | 0.000 |
| 2 | C1-Si2-C5-C6 -51°; Si2-C5-C6-O7 -80°; C5-C6-C8-C9 -148°; C8-C9-C10-C11 -97°; C9-C10-C11-O12 59°; hydrogen bond O12-H···O7 1.91 Å | 0.011 |
| 3 | C1-Si2-C5-C6 -174°; Si2-C5-C6-O7 -85°; C5-C6-C8-C9 170°; C8-C9-C10-C11 85°; C9-C10-C11-O12 -179° | 0.113 |
| 4 | C1-Si2-C5-C6 49°; Si2-C5-C6-O7 -92°; C5-C6-C8-C9 -158°; C8-C9-C10-C11 -93°; C9-C10-C11-O12 -62° | 0.129 |